Bond dissociation enthalpies (calculated, isolated molecules, 298.15 K, ±0.02 eV):

FC(F)(F)OCCCl

| bond | radicals formed | bond dissociation enthalpy (eV) |
| --- | --- | --- |
| C-F | fluorine atom ([F]) + F[C](F)OCCCl | 5.559 |
| C-O | F[C](F)F + [O]CCCl | 4.506 |
| C-H | FC(F)(F)OC[CH]Cl + hydrogen atom ([H]) | 4.267 |
| C-H | FC(F)(F)O[CH]CCl + hydrogen atom ([H]) | 4.227 |
| C-O | [O]C(F)(F)F + [CH2]CCl | 4.205 |
| C-C | [CH2]OC(F)(F)F + [CH2]Cl | 3.823 |
| C-Cl | [CH2]COC(F)(F)F + chlorine atom ([Cl]) | 3.637 |

FCC(Cl)CCc1ccccc1

| bond | radicals formed | bond dissociation enthalpy (eV) |
| --- | --- | --- |
| C-H | FCC(Cl)CCc1cc[c]cc1 + hydrogen atom ([H]) | 4.929 |
| C-H | FCC(Cl)CCc1c[c]ccc1 + hydrogen atom ([H]) | 4.913 |
| C-H | FCC(Cl)CCc1[c]cccc1 + hydrogen atom ([H]) | 4.903 |
| C-F | fluorine atom ([F]) + [CH2]C(Cl)CCc1ccccc1 | 4.842 |
| C-C | [CH2]CC(Cl)CF + phenyl radical ([c]1ccccc1) | 4.508 |
| C-H | FCC(Cl)[CH]Cc1ccccc1 + hydrogen atom ([H]) | 4.314 |
| C-H | F[CH]C(Cl)CCc1ccccc1 + hydrogen atom ([H]) | 4.296 |
| C-H | FC[C](Cl)CCc1ccccc1 + hydrogen atom ([H]) | 4.202 |
| C-C | FC[CH]Cl + [CH2]Cc1ccccc1 | 3.929 |
| C-C | [CH2]F + Cl[CH]CCc1ccccc1 | 3.907 |
| C-H | FCC(Cl)C[CH]c1ccccc1 + hydrogen atom ([H]) | 3.849 |
| C-Cl | FC[CH]CCc1ccccc1 + chlorine atom ([Cl]) | 3.718 |
| C-C | [CH2]C(Cl)CF + benzyl radical ([CH2]c1ccccc1) | 3.451 |

FCCC(Cl)C1CO1

| bond | radicals formed | bond dissociation enthalpy (eV) |
| --- | --- | --- |
| C-F | fluorine atom ([F]) + [CH2]CC(Cl)C1CO1 | 4.907 |
| C-H | FCCC(Cl)C1[CH]O1 + hydrogen atom ([H]) | 4.546 |
| C-H | FCCC(Cl)[C]1CO1 + hydrogen atom ([H]) | 4.424 |
| C-H | FC[CH]C(Cl)C1CO1 + hydrogen atom ([H]) | 4.368 |
| C-H | F[CH]CC(Cl)C1CO1 + hydrogen atom ([H]) | 4.343 |
| C-H | FCC[C](Cl)C1CO1 + hydrogen atom ([H]) | 4.118 |
| C-C | FCC[CH]Cl + [CH]1CO1 | 4.104 |
| C-C | [CH2]F + [CH2]C(Cl)C1CO1 | 4.014 |
| C-C | [CH2]CF + Cl[CH]C1CO1 | 3.841 |
| C-Cl | FCC[CH]C1CO1 + chlorine atom ([Cl]) | 3.599 |

FCCC(Cl)CF

| bond | radicals formed | bond dissociation enthalpy (eV) |
| --- | --- | --- |
| C-F | fluorine atom ([F]) + [CH2]CC(Cl)CF | 4.912 |
| C-F | [CH2]C(Cl)CCF + fluorine atom ([F]) | 4.838 |
| C-H | FC[CH]C(Cl)CF + hydrogen atom ([H]) | 4.389 |
| C-H | F[CH]CC(Cl)CF + hydrogen atom ([H]) | 4.359 |
| C-H | F[CH]C(Cl)CCF + hydrogen atom ([H]) | 4.293 |
| C-H | FCC[C](Cl)CF + hydrogen atom ([H]) | 4.224 |
| C-C | [CH2]F + [CH2]C(Cl)CF | 4.037 |
| C-C | [CH2]CF + FC[CH]Cl | 3.902 |
| C-C | FCC[CH]Cl + [CH2]F | 3.900 |
| C-Cl | FC[CH]CCF + chlorine atom ([Cl]) | 3.696 |

Fc1ccc(C(Cl)Cc2ccco2)cc1

| bond | radicals formed | bond dissociation enthalpy (eV) |
| --- | --- | --- |
| C-F | fluorine atom ([F]) + ClC(Cc1ccco1)c1cc[c]cc1 | 5.492 |
| C-H | Fc1ccc(C(Cl)Cc2[c]cco2)cc1 + hydrogen atom ([H]) | 5.215 |
| C-H | Fc1ccc(C(Cl)Cc2c[c]co2)cc1 + hydrogen atom ([H]) | 5.204 |
| C-H | Fc1ccc(C(Cl)Cc2cc[c]o2)cc1 + hydrogen atom ([H]) | 5.200 |
| C-H | Fc1[c]cc(C(Cl)Cc2ccco2)cc1 + hydrogen atom ([H]) | 4.995 |
| C-H | Fc1c[c]c(C(Cl)Cc2ccco2)cc1 + hydrogen atom ([H]) | 4.926 |
| C-C | [CH2]C(Cl)c1ccc(F)cc1 + [c]1ccco1 | 4.899 |
| C-C | Fc1cc[c]cc1 + Cl[CH]Cc1ccco1 | 4.449 |
| C-H | Fc1ccc([C](Cl)Cc2ccco2)cc1 + hydrogen atom ([H]) | 3.843 |
| C-H | Fc1ccc(C(Cl)[CH]c2ccco2)cc1 + hydrogen atom ([H]) | 3.749 |
| C-Cl | Fc1ccc([CH]Cc2ccco2)cc1 + chlorine atom ([Cl]) | 3.212 |
| C-C | Fc1ccc([CH]Cl)cc1 + [CH2]c1ccco1 | 2.720 |

Fc1ccc(CCCl)cc1

| bond | radicals formed | bond dissociation enthalpy (eV) |
| --- | --- | --- |
| C-F | fluorine atom ([F]) + ClCCc1cc[c]cc1 | 5.487 |
| C-H | Fc1[c]cc(CCCl)cc1 + hydrogen atom ([H]) | 4.996 |
| C-H | Fc1c[c]c(CCCl)cc1 + hydrogen atom ([H]) | 4.900 |
| C-C | Fc1cc[c]cc1 + [CH2]CCl | 4.477 |
| C-H | Fc1ccc(C[CH]Cl)cc1 + hydrogen atom ([H]) | 4.247 |
| C-H | Fc1ccc([CH]CCl)cc1 + hydrogen atom ([H]) | 3.831 |
| C-Cl | [CH2]Cc1ccc(F)cc1 + chlorine atom ([Cl]) | 3.698 |
| C-C | [CH2]c1ccc(F)cc1 + [CH2]Cl | 3.327 |

N#CC(Cl)CB(O)O

| bond | radicals formed | bond dissociation enthalpy (eV) |
| --- | --- | --- |
| B-O | N#CC(Cl)C[B]O + hydroxyl radical ([OH]) | 6.489 |
| O-H | N#CC(Cl)CB([O])O + hydrogen atom ([H]) | 5.048 |
| C-C | [C]#N + OB(O)C[CH]Cl | 4.833 |
| C-B | [CH2]C(Cl)C#N + O[B]O | 4.560 |
| C-H | N#CC(Cl)[CH]B(O)O + hydrogen atom ([H]) | 4.193 |
| C-H | N#C[C](Cl)CB(O)O + hydrogen atom ([H]) | 3.822 |
| C-C | N#C[CH]Cl + [CH2]B(O)O | 3.368 |
| C-Cl | N#C[CH]CB(O)O + chlorine atom ([Cl]) | 3.054 |

N#CCC(Cl)C#N

| bond | radicals formed | bond dissociation enthalpy (eV) |
| --- | --- | --- |
| C-C | [C]#N + [CH2]C(Cl)C#N | 5.058 |
| C-C | N#CC[CH]Cl + [C]#N | 4.774 |
| C-H | N#C[CH]C(Cl)C#N + hydrogen atom ([H]) | 4.103 |
| C-H | N#CC[C](Cl)C#N + hydrogen atom ([H]) | 3.896 |
| C-Cl | N#C[CH]CC#N + chlorine atom ([Cl]) | 3.080 |
| C-C | [CH2]C#N + N#C[CH]Cl | 3.025 |